**Isomers, calculated (isolated molecules, 298.15 K)**

**C8H17FSi (±0.2 kcal/mol)**

isomer	ΔH relative to the lowest isomer listed (kcal/mol)
C[Si](C)(C)[C@H]1CC[C@H](F)C1	0.1
C[Si](C)(C)[C@H]1CC[C@@H](F)C1	0.0

**C8H10BNO2S (±0.6 kcal/mol)**

isomer	ΔH relative to the lowest isomer listed (kcal/mol)
CSBCc1ccc([N+](=O)[O-])cc1	114.1
Nc1ccc(CC(=S)B(O)O)cc1	0.0

**C15H9N7O (±1 kcal/mol)**

isomer	ΔH relative to the lowest isomer listed (kcal/mol)
C(#Cn1cnnc1/C=C/c1coc2cccnc12)n1ccnn1	91.2
O=C(Nc1cccc2ccncc12)c1ncnc2ncnnc12	0.0

**C13H10F3N (±0.7 kcal/mol)**

isomer	ΔH relative to the lowest isomer listed (kcal/mol)
N#Cc1ccc(/C=C(\C2CC2)C(F)(F)F)cc1	38.2
FC(F)(F)c1ncccc1Cc1ccccc1	6.9
Cc1ncccc1-c1ccc(C(F)(F)F)cc1	0.0

**C6H11N3 (±0.19 kcal/mol)**

isomer	ΔH relative to the lowest isomer listed (kcal/mol)
CN(/C=C\CC#N)CN	4.9
CN(/C=C/CC#N)CN	0.0

**C11H12O2S (±0.2 kcal/mol)**

isomer	ΔH relative to the lowest isomer listed (kcal/mol)
Cc1ccc([C@H]2C(=O)OC[C@H]2S)cc1	0.4
Cc1ccc([C@H]2C(=O)OC[C@@H]2S)cc1	0.0

**C9H11NO3 (±0.6 kcal/mol)**

isomer	ΔH relative to the lowest isomer listed (kcal/mol)
CCc1cccc(OC[N+](=O)[O-])c1	73.8
COCOc1cccc(C(N)=O)c1	8.4
NC(=O)c1cccc(OCCO)c1	2.7
CC(=O)OCOc1cccc(N)c1	2.1
CC(=O)NCOc1cccc(O)c1	0.6
NCCOc1cccc(C(=O)O)c1	0.0

**C17H28F3NO3 (±0.3 kcal/mol)**

isomer	ΔH relative to the lowest isomer listed (kcal/mol)
CC(=O)[C@H]1CCCO[C@H](N[C@H]2C[C@H](F)CCO2)C[C@H]1CCC(F)F	4.0
CC(=O)[C@H]1CCCO[C@H](N[C@@H]2C[C@H](F)CCO2)C[C@H]1CCC(F)F	2.8
CC(=O)[C@H]1CCCO[C@H](N[C@@H]2C[C@H](F)CCO2)C[C@@H]1CCC(F)F	1.2
CC(=O)[C@H]1CCCO[C@H](N[C@H]2C[C@H](F)CCO2)C[C@@H]1CCC(F)F	0.0